## Calculated bond strengths of NC=CF (isolated molecules, 298.15 K, ±0.016 eV)

{"bond": "C-N", "radicals_formed": "amino radical, [NH2] + [CH]=CF", "bond_dissociation_enthalpy_ev": 4.535}
{"bond": "C-F", "radicals_formed": "[CH]=CN + fluorine atom, [F]", "bond_dissociation_enthalpy_ev": 5.386}
{"bond": "N-H", "radicals_formed": "[NH]C=CF + hydrogen atom, [H]", "bond_dissociation_enthalpy_ev": 3.805}
{"bond": "C-H", "radicals_formed": "N[C]=CF + hydrogen atom, [H]", "bond_dissociation_enthalpy_ev": 4.704}
{"bond": "C-H", "radicals_formed": "NC=[C]F + hydrogen atom, [H]", "bond_dissociation_enthalpy_ev": 5.046}